Relaxed molecules: calculated positions (Å); atoms in no particular order

| atom | x (Å) | y (Å) | z (Å) |
| --- | --- | --- | --- |
| C1 | 2.951 | 2.154 | -1.094 |
| C2 | -0.392 | -0.605 | -0.698 |
| H3 | 2.217 | -1.579 | 1.389 |
| H4 | 3.031 | 0.582 | 2.433 |
| C5 | 3.580 | 2.792 | -0.041 |
| C6 | -3.800 | -2.226 | -0.233 |
| H7 | -2.020 | 1.082 | 0.653 |
| C8 | 0.531 | -1.382 | 0.194 |
| H9 | -4.364 | 0.716 | 1.349 |
| C10 | -3.839 | -0.052 | 0.801 |
| C11 | -2.481 | -2.019 | -0.623 |
| C12 | 3.003 | 1.025 | 1.446 |
| H13 | 1.862 | 0.405 | -1.680 |
| C14 | 2.330 | 0.933 | -0.861 |
| C15 | -4.481 | -1.243 | 0.480 |
| H16 | -0.836 | -0.659 | -2.595 |
| C17 | 3.623 | 2.248 | 1.231 |
| H18 | -0.170 | 0.462 | -0.598 |
| H19 | 0.192 | -2.372 | 0.473 |
| H20 | 4.137 | 2.773 | 2.023 |
| C21 | 1.690 | -0.935 | 0.693 |
| H22 | 2.964 | 2.605 | -2.075 |
| F23 | 4.183 | 3.972 | -0.261 |
| C24 | -2.520 | 0.154 | 0.407 |
| H25 | -5.506 | -1.405 | 0.781 |
| O26 | -0.140 | -1.026 | -2.043 |
| C27 | -1.832 | -0.826 | -0.304 |
| H28 | -1.951 | -2.779 | -1.182 |
| C29 | 2.333 | 0.359 | 0.415 |
| H30 | -4.296 | -3.152 | -0.485 |

Bonds of each atom but hydrogen, with their lengths:
C1: C5 1.383, C14 1.390, H22 1.080
C2: C8 1.500, H18 1.094, O26 1.432, C27 1.509
C5: C1 1.383, C17 1.384, F23 1.343
C6: C11 1.391, C15 1.392, H30 1.080
C8: C2 1.500, H19 1.083, C21 1.339
C10: H9 1.080, C15 1.391, C24 1.392
C11: C6 1.391, C27 1.395, H28 1.082
C12: H4 1.082, C17 1.388, C29 1.398
C14: C1 1.390, H13 1.081, C29 1.399
C15: C6 1.392, C10 1.391, H25 1.080
C17: C5 1.384, C12 1.388, H20 1.080
C21: H3 1.085, C8 1.339, C29 1.471
F23: C5 1.343
C24: H7 1.082, C10 1.392, C27 1.393
O26: C2 1.432, H16 0.961
C27: C2 1.509, C11 1.395, C24 1.393
C29: C12 1.398, C14 1.399, C21 1.471

Double bond: C8=C21
Aromatic bonds: C1:C5, C1:C14, C5:C17, C6:C11, C6:C15, C10:C15, C10:C24, C11:C27, C12:C17, C12:C29, C14:C29, C24:C27

SMILES: O[C@H](/C=C\c1ccc(F)cc1)c1ccccc1

Atoms in the order of the SMILES: O26, C2, C8, C21, C29, C14, C1, C5, F23, C17, C12, C27, C11, C6, C15, C10, C24

| atom | x (Å) | y (Å) | z (Å) |
| --- | --- | --- | --- |
| C1 | 0.709 | -0.723 | 3.289 |
| C2 | -2.138 | 0.437 | -1.639 |
| H3 | 3.690 | 0.374 | 2.103 |
| C4 | -1.307 | 0.189 | -4.037 |
| H5 | 0.285 | -1.107 | 4.205 |
| H6 | -1.093 | -0.880 | 2.148 |
| H7 | 2.316 | 0.648 | 0.052 |
| C8 | -0.318 | 0.064 | -0.240 |
| F9 | -2.532 | 0.584 | -4.391 |
| F10 | -1.111 | -1.028 | -4.560 |
| C11 | 2.046 | -0.373 | 3.244 |
| H12 | -2.262 | 0.543 | 0.563 |
| C13 | -1.156 | 0.198 | -2.557 |
| C14 | 2.644 | 0.109 | 2.094 |
| C15 | -0.053 | -0.584 | 2.138 |
| H16 | -3.156 | 0.667 | -1.913 |
| C17 | 0.512 | -0.091 | 0.958 |
| C18 | -1.656 | 0.358 | -0.310 |
| C19 | 1.867 | 0.251 | 0.952 |
| F20 | -0.431 | 1.006 | -4.636 |
| S21 | 0.355 | -0.131 | -1.815 |
| F22 | 2.789 | -0.511 | 4.352 |

Bonds of each atom but hydrogen, with their lengths:
C1: H5 1.080, C11 1.383, C15 1.387
C2: C13 1.365, H16 1.079, C18 1.416
C4: F9 1.335, F10 1.339, C13 1.488, F20 1.339
C8: C17 1.466, C18 1.372, S21 1.724
F9: C4 1.335
F10: C4 1.339
C11: C1 1.383, C14 1.383, F22 1.341
C13: C2 1.365, C4 1.488, S21 1.715
C14: H3 1.079, C11 1.383, C19 1.389
C15: C1 1.387, H6 1.081, C17 1.398
C17: C8 1.466, C15 1.398, C19 1.398
C18: C2 1.416, C8 1.372, H12 1.079
C19: H7 1.081, C14 1.389, C17 1.398
F20: C4 1.339
S21: C8 1.724, C13 1.715
F22: C11 1.341

Aromatic bonds: C1:C11, C1:C15, C2:C13, C2:C18, C8:C18, C8:S21, C11:C14, C13:S21, C14:C19, C15:C17, C17:C19

SMILES: Fc1ccc(-c2ccc(C(F)(F)F)s2)cc1

Atoms in the order of the SMILES: F22, C11, C14, C19, C17, C8, C18, C2, C13, C4, F9, F10, F20, S21, C15, C1